Electron affinities of radicals, computed (gas phase, 298.15 K, ±2 kJ/mol)

radical,anion,electron affinity (kJ/mol)
CC(CCF)=N[O],CC(CCF)=N[O-],159
C=C[CH]C(=O)OC,C=C[CH-]C(=O)OC,164
CC(=O)NC1CCCC[C]1C(N)=O,CC(=O)NC1CCCC[C-]1C(N)=O,184
CC(C)(C)[CH]C(=O)Nc1cccc(O)c1,CC(C)(C)[CH-]C(=O)Nc1cccc(O)c1,192
CC(=O)Nc1cccc(NC(=O)[CH]F)c1,CC(=O)Nc1cccc(NC(=O)[CH-]F)c1,193
[CH2]C(=O)NC1CCCCC1C(N)=O,[CH2-]C(=O)NC1CCCCC1C(N)=O,199
[CH2]C(=O)Nc1cccc(NC(=O)CF)c1,[CH2-]C(=O)Nc1cccc(NC(=O)CF)c1,204
CN(C)C1=Cc2cccc(C(C)(C)C)c2[N]1,CN(C)c1cc2cccc(C(C)(C)C)c2[n-]1,211
CC(C)(C)CC(=O)Nc1cccc([O])c1,CC(C)(C)CC(=O)Nc1cccc([O-])c1,250
O=C(S)C(=O)[CH]F,O=C(S)C(=O)[CH-]F,256
CC(C)(C)CC(=O)[N]c1cccc(O)c1,CC(C)(C)CC(=O)[N-]c1cccc(O)c1,275
CC(=O)[N]c1cccc(NC(=O)CF)c1,CC(=O)[N-]c1cccc(NC(=O)CF)c1,282
CC(=O)Nc1cccc([N]C(=O)CF)c1,CC(=O)Nc1cccc([N-]C(=O)CF)c1,304
CC([O])C(O)c1ccc([N+](=O)[O-])cc1,CC([O-])C(O)c1ccc([N+](=O)[O-])cc1,306
CC(O)C([O])c1ccc([N+](=O)[O-])cc1,CC(O)C([O-])c1ccc([N+](=O)[O-])cc1,311
CC(=O)[N]C1CCCCC1C(N)=O,CC(=O)[N-]C1CCCCC1C(N)=O,315
CC(=O)NC1CCCCC1C([NH])=O,CC(=O)NC1CCCCC1C([NH-])=O,323
O=C([S])C(=O)CF,O=C([S-])C(=O)CF,340